Bonds broken and formed (calculated, gas phase, 298.15 K, bond dissociation enthalpies in kJ/mol, machine-learned potential, ±2 kJ/mol)

COC(CC=O)C(=O)O + [H][H] -> CO + O=CCCC(=O)O; broken O-C in COC(CC=O)C(=O)O 329, H-H in [H][H] 435; formed O-H in CO 438, C-H in O=CCCC(=O)O 399; ΔH 764 - 837 = -73 kJ/mol